Computed conformers (gas phase, atoms numbered as in the SMILES, hydrogens last, from a machine-learned potential, ±0.1 kcal/mol)

C#C[C@H]1CCC(=O)[C@@H](C=O)C1

conformer,shape,ΔE (kcal/mol)
1,C6-C8-C9-O10 130°,0.00
2,C6-C8-C9-O10 -12°,0.41
3,C6-C8-C9-O10 -131°,0.46
4,C6-C8-C9-O10 149°,1.24
5,C6-C8-C9-O10 124°,2.84

C[C@H](Cc1ccccc1)OC(=O)CS

conformer,shape,ΔE (kcal/mol)
1,C1-C2-C3-C4 70°; C2-C3-C4-C5 -102°; C1-C2-O10-C11 -154°; C2-O10-C11-O12 -2°; O10-C11-C13-S14 -71°,0.00
2,C1-C2-C3-C4 71°; C2-C3-C4-C5 74°; C1-C2-O10-C11 -158°; C2-O10-C11-O12 2°; O10-C11-C13-S14 -155°,0.00
3,C1-C2-C3-C4 177°; C2-C3-C4-C5 -83°; C1-C2-O10-C11 -90°; C2-O10-C11-O12 4°; O10-C11-C13-S14 -153°,0.22
4,C1-C2-C3-C4 65°; C2-C3-C4-C5 74°; C1-C2-O10-C11 -82°; C2-O10-C11-O12 -4°; O10-C11-C13-S14 -98°,0.24
5,C1-C2-C3-C4 66°; C2-C3-C4-C5 -103°; C1-C2-O10-C11 -81°; C2-O10-C11-O12 -2°; O10-C11-C13-S14 151°,0.54

C=CC1(C(=O)OC)CCCCC1

conformer,shape,ΔE (kcal/mol)
1,C1-C2-C3-C4 -118°; C2-C3-C4-O5 -87°; C3-C4-O6-C7 -177°; C2 on C3 equatorial; C4 on C3 axial,0.00
2,C1-C2-C3-C4 6°; C2-C3-C4-O5 -95°; C3-C4-O6-C7 -177°; C2 on C3 equatorial; C4 on C3 axial,0.22
3,C1-C2-C3-C4 -105°; C2-C3-C4-O5 -85°; C3-C4-O6-C7 -176°; C2 on C3 axial; C4 on C3 equatorial,1.36
4,C1-C2-C3-C4 -112°; C2-C3-C4-O5 -10°; C3-C4-O6-C7 178°; C2 on C3 axial; C4 on C3 equatorial,2.33

CCCOC(=O)c1cccc(S(C)(=O)=O)c1

conformer,shape,ΔE (kcal/mol)
1,C1-C2-C3-O4 64°; C2-C3-O4-C5 178°; C3-O4-C5-O6 -1°; O4-C5-C7-C8 177°; C10-C11-S12-C13 -96°,0.00
2,C1-C2-C3-O4 59°; C2-C3-O4-C5 84°; C3-O4-C5-O6 2°; O4-C5-C7-C8 -177°; C10-C11-S12-C13 93°,0.16
3,C1-C2-C3-O4 -177°; C2-C3-O4-C5 -84°; C3-O4-C5-O6 -2°; O4-C5-C7-C8 177°; C10-C11-S12-C13 -92°,0.19
4,C1-C2-C3-O4 177°; C2-C3-O4-C5 84°; C3-O4-C5-O6 1°; O4-C5-C7-C8 -179°; C10-C11-S12-C13 -92°,0.22

NC(=O)[C@H]1CCC[C@H](F)O1

conformer,shape,ΔE (kcal/mol)
1,H11-N1-C2-O3 2°; N1-C2-C4-C5 -123°; C2 on C4 equatorial; F9 on C8 axial,0.00
2,H11-N1-C2-O3 3°; N1-C2-C4-C5 -154°; C2 on C4 axial; F9 on C8 equatorial,3.66
3,H11-N1-C2-O3 -180°; N1-C2-C4-C5 -129°,4.01

NC(=O)[C@H]1CCC[C@@H](F)O1

conformer,shape,ΔE (kcal/mol)
1,H11-N1-C2-O3 2°; N1-C2-C4-C5 -123°; C2 on C4 equatorial; F9 on C8 equatorial,0.00
2,H11-N1-C2-O3 177°; N1-C2-C4-C5 -109°,1.67
3,H11-N1-C2-O3 -5°; N1-C2-C4-C5 -118°,2.50
4,H11-N1-C2-O3 -8°; N1-C2-C4-C5 -152°,3.13